Computed conformers (isolated molecules, atoms numbered as in the SMILES, hydrogens last, from a machine-learned potential, ±0.1 kcal/mol)

Cc1ccncc1OC(F)(F)F

{"conformer": "1", "shape": "C6-C7-O8-C9 -85°; C7-O8-C9-F10 -58°", "delta_e_kcal_per_mol": 0.00}
{"conformer": "2", "shape": "C6-C7-O8-C9 2°; C7-O8-C9-F10 178°", "delta_e_kcal_per_mol": 0.70}

O=[N+]([O-])[C@@H]1C[C@@H](O)CO1

{"conformer": "1", "shape": "O1-N2-C4-C5 91°; C5-C6-O7-H14 69°", "delta_e_kcal_per_mol": 0.00}
{"conformer": "2", "shape": "O1-N2-C4-C5 86°; C5-C6-O7-H14 176°", "delta_e_kcal_per_mol": 0.22}
{"conformer": "3", "shape": "O1-N2-C4-C5 89°; C5-C6-O7-H14 -67°", "delta_e_kcal_per_mol": 0.58}
{"conformer": "4", "shape": "O1-N2-C4-C5 86°; C5-C6-O7-H14 -165°", "delta_e_kcal_per_mol": 0.65}

O=[N+]([O-])[C@@H]1C[C@H](O)CO1

{"conformer": "1", "shape": "O1-N2-C4-C5 -94°; C5-C6-O7-H14 -65°; hydrogen bond O7-H···O3 2.00 Å", "delta_e_kcal_per_mol": 0.00}
{"conformer": "2", "shape": "O1-N2-C4-C5 113°; C5-C6-O7-H14 -162°", "delta_e_kcal_per_mol": 2.38}
{"conformer": "3", "shape": "O1-N2-C4-C5 87°; C5-C6-O7-H14 -62°", "delta_e_kcal_per_mol": 3.29}
{"conformer": "4", "shape": "O1-N2-C4-C5 94°; C5-C6-O7-H14 170°", "delta_e_kcal_per_mol": 3.33}

NNC(=O)NCC(=O)O

{"conformer": "1", "shape": "H10-N1-N2-C3 -136°; N1-N2-C3-O4 -169°; N2-C3-N5-C6 169°; C3-N5-C6-C7 78°; N5-C6-C7-O8 125°; hydrogen bond O9-H···O4 1.73 Å", "delta_e_kcal_per_mol": 0.00}
{"conformer": "2", "shape": "H10-N1-N2-C3 100°; N1-N2-C3-O4 -162°; N2-C3-N5-C6 -165°; C3-N5-C6-C7 79°; N5-C6-C7-O8 4°", "delta_e_kcal_per_mol": 0.69}
{"conformer": "3", "shape": "H10-N1-N2-C3 89°; N1-N2-C3-O4 -12°; N2-C3-N5-C6 170°; C3-N5-C6-C7 -159°; N5-C6-C7-O8 6°", "delta_e_kcal_per_mol": 1.21}
{"conformer": "4", "shape": "H10-N1-N2-C3 24°; N1-N2-C3-O4 10°; N2-C3-N5-C6 -168°; C3-N5-C6-C7 80°; N5-C6-C7-O8 10°", "delta_e_kcal_per_mol": 1.48}
{"conformer": "5", "shape": "H10-N1-N2-C3 29°; N1-N2-C3-O4 7°; N2-C3-N5-C6 178°; C3-N5-C6-C7 75°; N5-C6-C7-O8 121°; hydrogen bond O9-H···O4 1.77 Å", "delta_e_kcal_per_mol": 1.93}